## Enthalpies of isomers of C7H14O2 (calculated, isolated molecules, 298.15 K, ±0.4 kcal/mol)

isomer: relative enthalpy (kcal/mol)
- CC(C)C[C@H](C)C(=O)O: 0.0
- OC[C@H]1CCCC[C@@H]1O: 16.6
- OC[C@@H]1CC[C@@H](O)CC1: 18.4
- CC(=O)C(C)(C)CCO: 19.1
- CO[C@H]1CCC[C@H](O)C1: 26.7
- CC(C)[C@H](CO)CC=O: 27.3
- CC[C@H]1C[C@H](OC)CO1: 37.8
- C=C[C@](O)(CCC)OC: 38.9
- OCC[C@H](O)C1CCC1: 41.1
- COC/C(C)=C\CCO: 46.5
- COC(C)(OC)C1CC1: 54.3
- OCCCOCC1CC1: 54.5